# Calculated effects of one substituent (isolated molecules, 298.15 K, ±3 kJ/mol)

## Bond dissociation enthalpy

{"substituent": "isopropyl", "molecule": "CC(C)c1cccc2ccc(Cl)cc12", "product": "CC(C)c1c[c]cc2ccc(Cl)cc12 + [H]", "bond_dissociation_enthalpy_kj_per_mol": 471}
{"substituent": "methylthio", "molecule": "CSc1cccc2ccc(Cl)cc12", "product": "CSc1c[c]cc2ccc(Cl)cc12 + [H]", "bond_dissociation_enthalpy_kj_per_mol": 472}
{"substituent": "H", "molecule": "Clc1ccc2ccccc2c1", "product": "Clc1ccc2c[c]ccc2c1 + [H]", "bond_dissociation_enthalpy_kj_per_mol": 473}
{"substituent": "hydroxymethyl", "molecule": "OCc1cccc2ccc(Cl)cc12", "product": "OCc1c[c]cc2ccc(Cl)cc12 + [H]", "bond_dissociation_enthalpy_kj_per_mol": 473}
{"substituent": "carbamoyl", "molecule": "NC(=O)c1cccc2ccc(Cl)cc12", "product": "NC(=O)c1c[c]cc2ccc(Cl)cc12 + [H]", "bond_dissociation_enthalpy_kj_per_mol": 474}
{"substituent": "acetyl", "molecule": "CC(=O)c1cccc2ccc(Cl)cc12", "product": "CC(=O)c1c[c]cc2ccc(Cl)cc12 + [H]", "bond_dissociation_enthalpy_kj_per_mol": 474}
{"substituent": "fluoro", "molecule": "Fc1cccc2ccc(Cl)cc12", "product": "Fc1c[c]cc2ccc(Cl)cc12 + [H]", "bond_dissociation_enthalpy_kj_per_mol": 474}
{"substituent": "carboxy", "molecule": "O=C(O)c1cccc2ccc(Cl)cc12", "product": "O=C(O)c1c[c]cc2ccc(Cl)cc12 + [H]", "bond_dissociation_enthalpy_kj_per_mol": 475}

{"substituent": "dimethylamino", "molecule": "CN(C)c1ccc2ccc(S(C)(=O)=O)cc2n1", "product": "CN(C)c1ccc2[c]cc(S(C)(=O)=O)cc2n1 + [H]", "bond_dissociation_enthalpy_kj_per_mol": 472}
{"substituent": "ethyl", "molecule": "CCc1ccc2ccc(S(C)(=O)=O)cc2n1", "product": "CCc1ccc2[c]cc(S(C)(=O)=O)cc2n1 + [H]", "bond_dissociation_enthalpy_kj_per_mol": 473}
{"substituent": "tert-butyl", "molecule": "CC(C)(C)c1ccc2ccc(S(C)(=O)=O)cc2n1", "product": "CC(C)(C)c1ccc2[c]cc(S(C)(=O)=O)cc2n1 + [H]", "bond_dissociation_enthalpy_kj_per_mol": 473}
{"substituent": "aminomethyl", "molecule": "CS(=O)(=O)c1ccc2ccc(CN)nc2c1", "product": "CS(=O)(=O)c1c[c]c2ccc(CN)nc2c1 + [H]", "bond_dissociation_enthalpy_kj_per_mol": 473}
{"substituent": "methoxy", "molecule": "COc1ccc2ccc(S(C)(=O)=O)cc2n1", "product": "COc1ccc2[c]cc(S(C)(=O)=O)cc2n1 + [H]", "bond_dissociation_enthalpy_kj_per_mol": 473}
{"substituent": "methoxycarbonyl", "molecule": "COC(=O)c1ccc2ccc(S(C)(=O)=O)cc2n1", "product": "COC(=O)c1ccc2[c]cc(S(C)(=O)=O)cc2n1 + [H]", "bond_dissociation_enthalpy_kj_per_mol": 474}
{"substituent": "chloro", "molecule": "CS(=O)(=O)c1ccc2ccc(Cl)nc2c1", "product": "CS(=O)(=O)c1c[c]c2ccc(Cl)nc2c1 + [H]", "bond_dissociation_enthalpy_kj_per_mol": 475}
{"substituent": "carboxy", "molecule": "CS(=O)(=O)c1ccc2ccc(C(=O)O)nc2c1", "product": "CS(=O)(=O)c1c[c]c2ccc(C(=O)O)nc2c1 + [H]", "bond_dissociation_enthalpy_kj_per_mol": 476}

## Loss of hydrogen from the alcohol

{"substituent": "tert-butyl", "molecule": "CC(C)(C)COC(=O)C(O)C#N", "product": "CC(C)(C)COC(=O)C(=O)C#N + [H][H]", "reaction_enthalpy_kj_per_mol": 113}
{"substituent": "vinyl", "molecule": "C=CCOC(=O)C(O)C#N", "product": "C=CCOC(=O)C(=O)C#N + [H][H]", "reaction_enthalpy_kj_per_mol": 113}
{"substituent": "phenyl", "molecule": "N#CC(O)C(=O)OCc1ccccc1", "product": "N#CC(=O)C(=O)OCc1ccccc1 + [H][H]", "reaction_enthalpy_kj_per_mol": 114}
{"substituent": "mercapto", "molecule": "N#CC(O)C(=O)OCS", "product": "N#CC(=O)C(=O)OCS + [H][H]", "reaction_enthalpy_kj_per_mol": 114}
{"substituent": "acetyl", "molecule": "CC(=O)COC(=O)C(O)C#N", "product": "CC(=O)COC(=O)C(=O)C#N + [H][H]", "reaction_enthalpy_kj_per_mol": 115}
{"substituent": "carboxy", "molecule": "N#CC(O)C(=O)OCC(=O)O", "product": "N#CC(=O)C(=O)OCC(=O)O + [H][H]", "reaction_enthalpy_kj_per_mol": 115}
{"substituent": "bromo", "molecule": "N#CC(O)C(=O)OCBr", "product": "N#CC(=O)C(=O)OCBr + [H][H]", "reaction_enthalpy_kj_per_mol": 115}
{"substituent": "benzyl", "molecule": "N#CC(O)C(=O)OCCc1ccccc1", "product": "N#CC(=O)C(=O)OCCc1ccccc1 + [H][H]", "reaction_enthalpy_kj_per_mol": 115}